**Reaction enthalpies from bond strengths, calculated (isolated molecules, 298.15 K, bond dissociation enthalpies in kcal/mol, machine-learned potential, ±0.5 kcal/mol)**

NC(=O)C1COC(F)C1 + C → CF + NC(=O)C1CCOC1; broken F-C in NC(=O)C1COC(F)C1 117.3, C-H in C 104.7; formed F-C in CF 110.3, C-H in NC(=O)C1CCOC1 94.4; ΔH 222.0 - 204.7 = 17.3 kcal/mol

NC1CC(Br)CO1 + ClCl → ClC1CC(Br)CO1 + NCl; broken C-N in NC1CC(Br)CO1 88.6, Cl-Cl in ClCl 57.8; formed C-Cl in ClC1CC(Br)CO1 83.0, N-Cl in NCl 61.3; ΔH 146.4 - 144.3 = 2.1 kcal/mol

NC1CC(C(=O)O)CO1 + BrBr → O=C(O)Br + NC1CC(Br)CO1; broken C-C in NC1CC(C(=O)O)CO1 90.2, Br-Br in BrBr 46.0; formed C-Br in O=C(O)Br 68.8, C-Br in NC1CC(Br)CO1 68.9; ΔH 136.2 - 137.7 = -1.5 kcal/mol